Isomers (calculated, isolated molecules, 298.15 K)

C14H23NO3 (±0.012 eV):

isomer: enthalpy above the lowest of these (eV)
CC(=O)N[C@H]1CC[C@]2(C)CO[C@@H]3CCO[C@H]3[C@H]2C1: 0.754
CC(=O)N[C@H]1CC[C@]2(C)CO[C@@H]3CCO[C@H]3[C@@H]2C1: 0.181
CC(=O)N[C@H]1CC[C@@]2(C)CO[C@H]3CCO[C@H]3[C@H]2C1: 0.163
CC(=O)N[C@H]1CC[C@]2(C)CO[C@H]3CCO[C@H]3[C@H]2C1: 0.000

C14H11NS (±0.03 eV):

N#Cc1ccc([C@H]2C[C@@H]2c2cccs2)cc1: 1.421
C/C(=C/c1cccs1)c1ccc(C#N)cc1: 0.964
N#Cc1ccc(-c2cccc(CS)c2)cc1: 0.324
Sc1c[nH]c2cc(-c3ccccc3)ccc12: 0.000